# Computed heats of reaction (isolated molecules, 298.15 K, from a machine-learned potential, ±0.03 eV)

| reaction | heat of reaction (eV) | Gibbs energy of reaction (eV) |
| --- | --- | --- |
| COC(=O)CC1CCC1 + methane (C) -> ethylcyclobutane (CCC1CCC1) + methyl formate (COC=O) | 0.420 | 0.339 |
| COC(=O)CC1CCC1 + chlorine (ClCl) -> O=C(CC1CCC1)OCCl + hydrogen chloride (Cl) | -1.164 | -1.145 |
| COC(=O)CC1CCC1 + water (O) -> methanol (CO) + carboxymethylcyclobutane (O=C(O)CC1CCC1) | 0.207 | 0.153 |
| COC(=O)CC1CCC1 + hydrogen ([H][H]) -> CCCCCC(=O)OC | -1.468 | -1.172 |
| COC(=O)CC1CCC1 + chlorine (ClCl) -> COC(=O)CC1CCC1Cl + hydrogen chloride (Cl) | -1.418 | -1.394 |
| COC(=O)CC1CCC1 + hydrogen ([H][H]) -> CCC(C)CC(=O)OC | -1.520 | -1.199 |
| COC(=O)CC1CCC1 + methane (C) -> methylcyclobutane (CC1CCC1) + methyl acetate (COC(C)=O) | 0.120 | 0.008 |
| COC(=O)CCC(C)=O + water (O) -> CC(=O)CCC(=O)O + methanol (CO) | 0.215 | 0.159 |
| COC(=O)CCC(C)=O + water (O) -> COC(=O)CCC(C)(O)O | -0.157 | 0.350 |
| COC(=O)CCC(C)=O + methanol (CO) -> COC(=O)CCC(C)(O)OC | -0.407 | 0.216 |
| COC(=O)CCC(C)=O + hydrogen ([H][H]) -> COC(=O)CCC(C)O | -0.569 | -0.145 |
| COC(=O)CCC(C)=O + hydrogen cyanide (C#N) -> COC(=O)CCC(C)(O)C#N | -0.384 | 0.145 |
| COC(=O)CCC(C)=O + methane (C) -> acetone (CC(C)=O) + CCC(=O)OC | 0.171 | 0.051 |
| COC(=O)CCC(C)=O + chlorine (ClCl) -> COC(=O)CCC(=O)CCl + hydrogen chloride (Cl) | -1.098 | -1.065 |
| COC(=O)CCC(C)=O + methane (C) -> 2-butanone (CCC(C)=O) + methyl acetate (COC(C)=O) | 0.165 | 0.018 |
| COC(=O)CCCl + methane (C) -> CCC(=O)OC + chloromethane (CCl) | 0.153 | 0.103 |
| COC(=O)CCCl + water (O) -> methanol (CO) + O=C(O)CCCl | 0.218 | 0.167 |
| COC(=O)CCCl + methane (C) -> chloroethane (CCCl) + methyl acetate (COC(C)=O) | 0.068 | -0.029 |
| COC(=O)CCCl -> C=CC(=O)OC + hydrogen chloride (Cl) | 0.607 | 0.175 |
| COC(=O)CCCl + chlorine (ClCl) -> O=C(CCCl)OCCl + hydrogen chloride (Cl) | -1.211 | -1.159 |
| COC(=O)CCCl + chlorine (ClCl) -> COC(=O)C(Cl)CCl + hydrogen chloride (Cl) | -1.110 | -1.065 |
| COC(=O)CCCl + water (O) -> COC(=O)CCO + hydrogen chloride (Cl) | 0.149 | 0.206 |